# Computed tautomeric equilibria (isolated molecules, 298.15 K, from a machine-learned potential, ±0.3 kcal/mol)

{"tautomer_a": "CCNC(=O)CF", "tautomer_b": "CCNC(O)=CF", "delta_h_a_to_b_kcal_per_mol": 27.7, "delta_g_a_to_b_kcal_per_mol": 28.1}
{"tautomer_a": "CCNC(=O)CF", "tautomer_b": "CCN=C(O)CF", "delta_h_a_to_b_kcal_per_mol": 16.1, "delta_g_a_to_b_kcal_per_mol": 15.9}
{"tautomer_a": "Oc1cscn1", "tautomer_b": "O=C1CSC=N1", "delta_h_a_to_b_kcal_per_mol": 1.5, "delta_g_a_to_b_kcal_per_mol": 1.1}
{"tautomer_a": "CC1=CC1C(=O)O", "tautomer_b": "CC1=CC1=C(O)O", "delta_h_a_to_b_kcal_per_mol": 40.3, "delta_g_a_to_b_kcal_per_mol": 39.8}
{"tautomer_a": "CC(=O)CP(C)C", "tautomer_b": "CC(O)=CP(C)C", "delta_h_a_to_b_kcal_per_mol": 6.8, "delta_g_a_to_b_kcal_per_mol": 7.3}
{"tautomer_a": "CC(=O)CP(C)C", "tautomer_b": "C=C(O)CP(C)C", "delta_h_a_to_b_kcal_per_mol": 12.3, "delta_g_a_to_b_kcal_per_mol": 12.8}
{"tautomer_a": "O=C(CCl)CBr", "tautomer_b": "OC(=CBr)CCl", "delta_h_a_to_b_kcal_per_mol": 6.7, "delta_g_a_to_b_kcal_per_mol": 7.1}
{"tautomer_a": "O=C(CCl)CBr", "tautomer_b": "OC(=CCl)CBr", "delta_h_a_to_b_kcal_per_mol": 5.5, "delta_g_a_to_b_kcal_per_mol": 5.9}
{"tautomer_a": "FC(F)Cc1ncns1", "tautomer_b": "FC(F)C=C1NC=NS1", "delta_h_a_to_b_kcal_per_mol": 18.1, "delta_g_a_to_b_kcal_per_mol": 18.1}
{"tautomer_a": "FC(F)Cc1ncns1", "tautomer_b": "FC(F)C=C1N=CNS1", "delta_h_a_to_b_kcal_per_mol": 26.0, "delta_g_a_to_b_kcal_per_mol": 25.5}
{"tautomer_a": "COC(=O)CCCO", "tautomer_b": "COC(O)=CCCO", "delta_h_a_to_b_kcal_per_mol": 24.2, "delta_g_a_to_b_kcal_per_mol": 24.6}
{"tautomer_a": "CC(C)Nc1nnon1", "tautomer_b": "CC(C)N=c1nno[nH]1", "delta_h_a_to_b_kcal_per_mol": 24.5, "delta_g_a_to_b_kcal_per_mol": 24.4}